Computed conformers of C#CCOCOCC(=O)OC (isolated molecules, atoms numbered as in the SMILES, hydrogens last, ±0.4 kJ/mol)

conformer: shape | relative energy (kJ/mol)
- 1: C2-C3-O4-C5 -68°; C3-O4-C5-O6 -67°; O4-C5-O6-C7 -68°; C5-O6-C7-C8 -80°; O6-C7-C8-O9 -178° | 0.00
- 2: C2-C3-O4-C5 -69°; C3-O4-C5-O6 -67°; O4-C5-O6-C7 -68°; C5-O6-C7-C8 175°; O6-C7-C8-O9 -6° | 2.66
- 3: C2-C3-O4-C5 -91°; C3-O4-C5-O6 62°; O4-C5-O6-C7 66°; C5-O6-C7-C8 84°; O6-C7-C8-O9 171° | 3.67
- 4: C2-C3-O4-C5 -67°; C3-O4-C5-O6 -66°; O4-C5-O6-C7 -64°; C5-O6-C7-C8 -170°; O6-C7-C8-O9 -169° | 4.59
- 5: C2-C3-O4-C5 -91°; C3-O4-C5-O6 62°; O4-C5-O6-C7 66°; C5-O6-C7-C8 -176°; O6-C7-C8-O9 -1° | 5.96